Bonds broken and formed, computed (gas phase, 298.15 K, bond dissociation enthalpies in kJ/mol, ±3 kJ/mol):

CSC1OC1C=O + N → NC=O + CSC1CO1: ΔH -35 kJ/mol
  broken: C-C in CSC1OC1C=O 365, N-H in N 449
  formed: C-N in NC=O 416, C-H in CSC1CO1 433

CSC1OC1c1ccc([N+](=O)[O-])cc1 + N → CSN + O=[N+]([O-])c1ccc(C2CO2)cc1: ΔH 62 kJ/mol
  broken: S-C in CSC1OC1c1ccc([N+](=O)[O-])cc1 329, N-H in N 449
  formed: S-N in CSN 281, C-H in O=[N+]([O-])c1ccc(C2CO2)cc1 435

C[Si](C)(C)C1OC1c1ccc(N)cc1 + ClCl → Cl + C[Si](C)(C)C1OC1c1ccc(N)c(Cl)c1: ΔH -128 kJ/mol
  broken: H-C in C[Si](C)(C)C1OC1c1ccc(N)cc1 473, Cl-Cl in ClCl 242
  formed: H-Cl in Cl 431, C-Cl in C[Si](C)(C)C1OC1c1ccc(N)c(Cl)c1 412